Reaction thermochemistry (computed, gas phase, 298.15 K, ±0.7 kcal/mol)

reaction: reaction enthalpy (kcal/mol)
CC(C)(CCl)c1cc(S)cc(C(=O)O)c1 + hydrogen chloride, Cl ⇌ CC(C)(C)c1cc(S)cc(C(=O)O)c1 + chlorine, ClCl: 28.1
CSC1CCN(C(=O)O)C(=O)C1 + ammonia, N ⇌ CSC1CCN(C(N)=O)C(=O)C1 + water, O: -1.7
C#CC(O)C(c1ccco1)C1CC1 ⇌ C#CC=C(c1ccco1)C1CC1 + water, O: 1.8
CC(=O)Nc1cc(Cc2ccc(Cl)cc2)no1 + hydrogen chloride, Cl ⇌ CC(=O)Nc1cc(Cc2ccccc2)no1 + chlorine, ClCl: 29.4
Cc1coc(CC(O)Cl)n1 + hydrogen chloride, Cl ⇌ Cc1coc(CCO)n1 + chlorine, ClCl: 34.0
O=[N+]([O-])c1ccc(Cc2cncc(Cl)c2)cc1 + water, O ⇌ Clc1cncc(Cc2ccccc2)c1 + nitric acid, O[N+](=O)[O-]: 30.3
BrC1CCOOC1C1CO1 ⇌ C1=CC(C2CO2)OOC1 + hydrogen bromide, Br: 17.6